Acidities, computed (isolated molecules, 298.15 K, machine-learned potential, ±0.03 eV):

**CC(=O)Oc1cc(C)cc(C(C)=O)c1**

ion formed: atom | deprotonation enthalpy (eV)
[CH2-]C(=O)Oc1cc(C)cc(C(C)=O)c1: C | 15.471
[CH2-]C(=O)c1cc(C)cc(OC(C)=O)c1: C | 15.576

**CC(=O)Oc1cc(C)cc(S(C)(=O)=O)c1**

[CH2-]C(=O)Oc1cc(C)cc(S(C)(=O)=O)c1: C | 15.346
[CH2-]S(=O)(=O)c1cc(C)cc(OC(C)=O)c1: C | 15.664

**CC(=O)Oc1cc(C)cc(S)c1**

CC(=O)Oc1cc(C)cc([S-])c1: S | 14.513
[CH2-]C(=O)Oc1cc(C)cc(S)c1: C | 15.579

**CC(=O)Oc1cc(Cl)cc(C(F)(F)F)c1**

[CH2-]C(=O)Oc1cc(Cl)cc(C(F)(F)F)c1: C | 15.249

**CC(=O)Oc1cc(O)cc(CN)c1**

CC(=O)Oc1cc([O-])cc(CN)c1: O | 14.722
[CH2-]C(=O)Oc1cc(O)cc(CN)c1: C | 15.634
CC(=O)Oc1cc(O)cc(C[NH-])c1: N | 16.674

**CC(=O)Oc1cc(S)cc(C2CC2)c1**

CC(=O)Oc1cc([S-])cc(C2CC2)c1: S | 14.543
[CH2-]C(=O)Oc1cc(S)cc(C2CC2)c1: C | 15.581

**CC(=O)Oc1cc(S)cc(S)c1**

CC(=O)Oc1cc([S-])cc(S)c1: S | 14.332
[CH2-]C(=O)Oc1cc(S)cc(S)c1: C | 15.433

**CC(=O)Oc1cc([N+](=O)[O-])cc(C(C)(C)C)c1**

[CH2-]C(=O)Oc1cc([N+](=O)[O-])cc(C(C)(C)C)c1: C | 15.306